Reaction enthalpies from bond strengths (computed, gas phase, 298.15 K, bond dissociation enthalpies in kcal/mol, ±0.6 kcal/mol)

C#Cc1ccc2ccc(C#N)nc2c1 + chlorine, ClCl → hydrogen chloride, Cl + C#Cc1cc(Cl)c2ccc(C#N)nc2c1
Broken: H-C in C#Cc1ccc2ccc(C#N)nc2c1 113.5, Cl-Cl in chlorine, ClCl 57.8
Formed: H-Cl in hydrogen chloride, Cl 103.0, C-Cl in C#Cc1cc(Cl)c2ccc(C#N)nc2c1 96.5
ΔH = 171.3 - 199.5 = -28.2 kcal/mol

C#Cc1ccc2ccc(C(=O)O)cc2n1 + hydrogen peroxide, OO → O=C(O)c1ccc2ccc(O)nc2c1 + hydroxyacetylene, C#CO
Broken: C-C in C#Cc1ccc2ccc(C(=O)O)cc2n1 132.2, O-O in hydrogen peroxide, OO 50.1
Formed: C-O in O=C(O)c1ccc2ccc(O)nc2c1 115.3, C-O in hydroxyacetylene, C#CO 122.4
ΔH = 182.3 - 237.7 = -55.4 kcal/mol